Distorted molecules: calculated positions (Å) and forces (eV/Å, ±0.009); atoms in the order of the SMILES, hydrogens last

# COC(=O)/C=C(/O)COC(C)=O

Energy above the relaxed shape: 0.41 eV

22
positions, forces
C -0.34 2.25 3.82 -1.25 -1.38 1.70
O -0.20 0.94 3.29 0.81 -0.41 0.85
C -0.42 0.82 1.99 0.03 -2.13 -0.29
O -0.79 1.72 1.31 -0.39 1.46 -0.95
C -0.20 -0.60 1.57 -0.17 1.00 0.03
C -0.35 -1.06 0.32 0.71 -0.15 0.13
O -0.03 -2.34 0.04 0.45 0.43 3.71
C -0.77 -0.24 -0.84 -0.79 1.07 0.05
O 0.28 -0.01 -1.80 -0.04 -1.28 -1.10
C 0.47 -1.04 -2.71 2.12 2.54 0.37
C 1.47 -0.62 -3.77 -1.91 0.15 -0.60
O -0.01 -2.11 -2.63 -1.30 -1.74 0.10
H -1.36 2.54 3.68 -0.51 0.39 0.15
H 0.26 2.94 3.34 1.43 1.28 -1.07
H -0.09 2.16 4.89 -0.14 0.11 -0.61
H 0.14 -1.27 2.33 0.08 -0.35 0.29
H -0.16 -2.53 -0.83 -0.54 -0.57 -3.29
H -1.06 0.76 -0.51 0.07 -0.55 -0.14
H -1.63 -0.74 -1.31 0.10 0.04 -0.22
H 1.78 -1.47 -4.37 0.01 -0.03 0.22
H 2.29 -0.10 -3.33 0.66 0.41 0.34
H 0.92 0.08 -4.44 0.54 -0.29 0.34

Bond to hydrogen, length, relaxed length, force on H away from its neighbour:
C1–H13 1.07 1.09 0.57
C1–H14 1.03 1.09 2.18
C1–H15 1.10 1.08 -0.63
C5–H16 1.07 1.08 0.45
O7–H17 0.90 0.97 3.38
C8–H18 1.09 1.08 -0.56
C8–H19 1.10 1.09 0.00
C11–H20 1.09 1.08 -0.10
C11–H21 1.07 1.09 0.85
C11–H22 1.11 1.09 -0.65

# COCC[C@@H](N)P(C)C

Energy above the relaxed shape: 3.17 eV

25
positions, forces
C -2.41 -2.64 -1.21 -2.67 0.08 1.08
O -1.39 -1.75 -1.10 1.11 2.41 1.10
C -1.63 -0.70 0.01 -0.55 -0.94 -6.38
C -0.52 0.26 -0.10 -2.02 2.27 -0.92
C 0.80 -0.19 0.28 2.18 -0.68 -3.74
N 1.37 -0.71 -1.12 6.19 1.78 5.19
P 2.10 0.99 0.87 -0.10 0.08 -2.34
C 1.72 2.39 -0.47 1.20 3.03 7.37
C 1.30 1.59 2.35 0.75 4.09 -3.56
H -2.17 -3.38 -1.97 -0.23 0.24 -0.32
H -2.46 -3.18 -0.26 -0.47 -0.27 -0.10
H -3.48 -2.11 -1.36 2.16 -1.20 -0.05
H -1.77 -1.20 0.85 0.34 -2.41 4.27
H -2.66 -0.40 -0.21 0.40 1.03 -0.26
H -0.81 1.04 0.55 -0.37 1.26 0.70
H -0.46 0.70 -1.12 -0.32 -0.29 0.55
H 0.60 -0.93 0.98 0.51 -2.04 1.65
H 0.85 -1.39 -1.47 -3.80 -3.56 -1.77
H 2.27 -1.34 -0.82 -2.29 2.10 -0.99
H 2.48 3.30 -0.08 -1.78 -2.37 -1.69
H 0.72 2.80 -0.27 0.08 -0.15 -0.04
H 1.77 2.07 -1.40 0.90 -1.29 -3.88
H 0.42 2.13 2.11 -1.62 -0.16 -0.02
H 1.88 2.43 2.68 0.92 0.37 0.57
H 1.26 0.93 3.07 -0.54 -3.40 3.56

Bond to hydrogen, length, relaxed length, force on H away from its neighbour:
C1–H10 1.09 1.09 0.01
C1–H11 1.09 1.09 0.07
C1–H12 1.20 1.09 -2.44
C3–H13 0.99 1.10 4.80
C3–H14 1.10 1.10 -0.04
C4–H15 1.06 1.09 1.46
C4–H16 1.11 1.09 -0.64
C5–H17 1.04 1.10 2.47
N6–H18 0.92 1.01 5.42
N6–H19 1.14 1.02 -3.23
C8–H20 1.25 1.09 -3.34
C8–H21 1.10 1.09 -0.14
C8–H22 0.98 1.09 4.13
C9–H23 1.06 1.09 1.27
C9–H24 1.07 1.09 0.96
C9–H25 0.98 1.09 4.94

# O=P(O)(O)OCCC1CC1

Energy above the relaxed shape: 1.18 eV

21
positions, forces
O 2.85 0.53 2.39 1.46 -1.08 0.51
P 1.73 1.21 1.81 -1.21 1.78 3.23
O 0.41 1.14 2.77 0.17 0.59 -3.76
O 1.96 2.74 1.57 0.40 0.77 0.07
O 1.20 0.82 0.48 -1.20 -2.70 -2.97
C 0.93 -0.63 0.29 -1.05 0.80 -1.96
C 0.24 -0.76 -1.09 2.26 -2.74 0.84
C -1.05 -0.11 -1.19 -2.02 -6.52 -0.62
C -2.29 -0.95 -0.71 -0.91 2.95 0.07
C -2.04 -0.72 -2.19 -1.56 4.07 1.15
H 0.71 1.03 3.62 0.84 -0.40 3.09
H 2.90 2.91 1.40 -0.34 0.02 0.14
H 0.21 -0.97 0.99 -0.38 0.01 1.05
H 1.83 -1.22 0.37 0.40 0.24 -0.03
H 0.20 -1.89 -1.31 -0.26 1.56 0.39
H 0.90 -0.39 -1.84 0.77 0.47 -0.67
H -1.02 0.85 -1.06 -0.44 4.83 0.66
H -3.10 -0.32 -0.18 1.36 -1.47 -1.15
H -2.18 -1.96 -0.37 0.39 -0.36 0.44
H -2.67 0.10 -2.65 0.57 -1.36 0.42
H -1.81 -1.49 -2.84 0.73 -1.47 -0.93

Bond to hydrogen, length, relaxed length, force on H away from its neighbour:
O3–H11 0.91 0.96 3.22
O4–H12 0.97 0.96 -0.35
C6–H13 1.06 1.10 0.95
C6–H14 1.08 1.09 0.20
C7–H15 1.15 1.09 -1.60
C7–H16 1.07 1.09 1.11
C8–H17 0.97 1.08 4.86
C9–H18 1.15 1.07 -2.28
C9–H19 1.07 1.08 0.52
C10–H20 1.13 1.07 -1.47
C10–H21 1.03 1.09 1.84